# Computed reaction energies (gas phase, 298.15 K, ±0.03 eV)

reaction: ΔH (eV), ΔG (eV)
CC(C)c1nc(N)c(Cl)o1 + Cl = CC(C)c1nc(N)co1 + ClCl: 1.144, 1.126
CC(C)c1nc(N)c([N+](=O)[O-])o1 + O = CC(C)c1nc(N)co1 + O[N+](=O)[O-]: 1.366, 1.292
CC(CCl)c1nc(N)co1 + Cl = CC(C)c1nc(N)co1 + ClCl: 1.221, 1.199
CC(C)(Cl)c1nc(N)co1 + Cl = CC(C)c1nc(N)co1 + ClCl: 1.314, 1.269
CCc1nc(C)oc1Cl + Cl = CCc1coc(C)n1 + ClCl: 1.138, 1.120
Cc1nc(C(C)Cl)co1 + Cl = CCc1coc(C)n1 + ClCl: 1.299, 1.262
CCc1nc(C)oc1[N+](=O)[O-] + O = CCc1coc(C)n1 + O[N+](=O)[O-]: 1.083, 1.023
CC + Cc1coc(C)n1 = CCc1coc(C)n1 + C: -0.109, -0.074
CCc1nc(CC)c([N+](=O)[O-])o1 + O = CCc1coc(CC)n1 + O[N+](=O)[O-]: 1.080, 1.017
CCc1nc(CCCl)co1 + Cl = CCc1coc(CC)n1 + ClCl: 1.234, 1.215
CCc1nc(CC)c(Cl)o1 + Cl = CCc1coc(CC)n1 + ClCl: 1.130, 1.110
CC + CCc1coc(C)n1 = CCc1coc(CC)n1 + C: -0.107, -0.066
OCc1nc(CCCl)co1 + Cl = CCc1coc(CO)n1 + ClCl: 1.237, 1.210
CC + Cc1coc(CO)n1 = CCc1coc(CO)n1 + C: -0.109, -0.073
CCc1coc(C=O)n1 + [H][H] = CCc1coc(CO)n1: -0.850, -0.488
CCc1nc(CO)oc1[N+](=O)[O-] + O = CCc1coc(CO)n1 + O[N+](=O)[O-]: 1.023, 0.967
CC + Cc1coc(F)n1 = CCc1coc(F)n1 + C: -0.110, -0.076
CCc1nc(F)oc1[N+](=O)[O-] + O = CCc1coc(F)n1 + O[N+](=O)[O-]: 0.986, 0.926
CCc1nc(F)oc1Cl + Cl = CCc1coc(F)n1 + ClCl: 1.091, 1.075
CC(Cl)c1coc(F)n1 + Cl = CCc1coc(F)n1 + ClCl: 1.228, 1.200
Nc1nc(CCCl)co1 + Cl = CCc1coc(N)n1 + ClCl: 1.256, 1.229
CCc1nc(N)oc1[N+](=O)[O-] + O = CCc1coc(N)n1 + O[N+](=O)[O-]: 1.147, 1.086
CC(Cl)c1coc(N)n1 + Cl = CCc1coc(N)n1 + ClCl: 1.300, 1.266
CCc1nc(N)oc1Cl + Cl = CCc1coc(N)n1 + ClCl: 1.124, 1.111
CCc1nc(O)oc1Cl + Cl = CCc1coc(O)n1 + ClCl: 1.107, 1.093
CC(Cl)c1coc(O)n1 + Cl = CCc1coc(O)n1 + ClCl: 1.283, 1.249
Oc1nc(CCCl)co1 + Cl = CCc1coc(O)n1 + ClCl: 1.240, 1.214
CC + Cc1coc(O)n1 = CCc1coc(O)n1 + C: -0.108, -0.075
CC + Cc1coc(S)n1 = CCc1coc(S)n1 + C: -0.110, -0.077
CC(Cl)c1coc(S)n1 + Cl = CCc1coc(S)n1 + ClCl: 1.283, 1.245
CCc1nc(S)oc1Cl + Cl = CCc1coc(S)n1 + ClCl: 1.113, 1.097
Sc1nc(CCCl)co1 + Cl = CCc1coc(S)n1 + ClCl: 1.241, 1.210